Calculated reaction enthalpies from bond strengths (isolated molecules, 298.15 K, bond dissociation enthalpies in kcal/mol, ±0.5 kcal/mol)

Clc1cnc(Br)cn1 + chlorine, ClCl -> Clc1ncc(Br)nc1Cl + hydrogen chloride, Cl: ΔH -27.5 kcal/mol
  broken: C-H in Clc1cnc(Br)cn1 109.6, Cl-Cl in chlorine, ClCl 57.8
  formed: C-Cl in Clc1ncc(Br)nc1Cl 91.9, H-Cl in hydrogen chloride, Cl 103.0